Vibrations of CC(C)(C)CC[C@H](Cl)Cc1ccccc1, C14H21Cl (calculated, isolated molecules, harmonic):

Frequencies (harmonic, cm-1): 15, 30, 38, 65, 87, 114, 135, 186, 225, 237, 264, 275, 280, 329, 336, 349, 372, 396, 411, 417, 465, 495, 522, 576, 629, 692, 713, 761, 765, 793, 840, 860, 889, 930, 936, 949, 953, 960, 980, 988, 1006, 1019, 1028, 1046, 1050, 1071, 1086, 1109, 1121, 1159, 1173, 1199, 1202, 1231, 1242, 1266, 1292, 1303, 1311, 1332, 1344, 1357, 1364, 1380, 1402, 1403, 1412, 1430, 1478, 1487, 1487, 1491, 1493, 1493, 1496, 1515, 1515, 1525, 1533, 1633, 1654, 3009, 3021, 3023, 3028, 3037, 3051, 3064, 3075, 3091, 3096, 3097, 3100, 3103, 3104, 3106, 3108, 3168, 3172, 3187, 3196, 3208
Zero-point energy: 199.3 kcal/mol
Entropy at 298.15 K (vibrations below 60 cm^-1 counted as 60): 535.4 J/(mol K)
Rotational constants (GHz): 0.642, 0.307, 0.236